Calculated enthalpies of homolysis of CC(C)(C)C1CCCCC1CO (isolated molecules, 298.15 K, ±2 kJ/mol)

bond,radicals formed,enthalpy of homolysis (kJ/mol)
C-C,[CH3] + C[C](C)C1CCCCC1CO,337.7
C-C,C[C](C)C + OCC1[CH]CCCC1,328.9
C-C,CC(C)(C)C1[CH]CCCC1 + [CH2]O,337.2
C-O,[CH2]C1CCCCC1C(C)(C)C + [OH],386.5
C-H,[CH2]C(C)(C)C1CCCCC1CO + [H],425.7
C-H,CC(C)(C)[C]1CCCCC1CO + [H],392.5
C-H,CC(C)(C)C1[CH]CCCC1CO + [H],410.6
C-H,CC(C)(C)C1C[CH]CCC1CO + [H],409.2
C-H,CC(C)(C)C1CC[CH]CC1CO + [H],408.1
C-H,CC(C)(C)C1CCC[CH]C1CO + [H],415.7
C-H,CC(C)(C)C1CCCC[C]1CO + [H],404.0
C-H,CC(C)(C)C1CCCCC1[CH]O + [H],393.2
O-H,CC(C)(C)C1CCCCC1C[O] + [H],437.0